# Proton affinities (calculated, isolated molecules, 298.15 K, machine-learned potential, ±0.7 kcal/mol)

## CP(C)c1nnc(CNC2CCNC2)n1C(F)F

ion formed: atom; proton affinity (kcal/mol)
CP(C)c1nnc(CNC2CC[NH2+]C2)n1C(F)F: N; 248.0
CP(C)c1nnc(C[NH2+]C2CCNC2)n1C(F)F: N; 236.2
CP(C)c1[nH+]nc(CNC2CCNC2)n1C(F)F: N; 231.5
C[PH+](C)c1nnc(CNC2CCNC2)n1C(F)F: P; 229.1

## CP(C)c1nnc2ncc(Cl)cc2c1C#Cc1ccnnn1

C[PH+](C)c1nnc2ncc(Cl)cc2c1C#Cc1ccnnn1: P; 227.4
CP(C)c1n[nH+]c2ncc(Cl)cc2c1C#Cc1ccnnn1: N; 226.0
CP(C)c1[nH+]nc2ncc(Cl)cc2c1C#Cc1ccnnn1: N; 224.9
CP(C)c1nnc2[nH+]cc(Cl)cc2c1C#Cc1ccnnn1: N; 217.9
CP(C)c1nnc2ncc(Cl)cc2c1C#Cc1ccn[nH+]n1: N; 213.1
CP(C)c1nnc2ncc(Cl)cc2c1C#Cc1cc[nH+]nn1: N; 211.5
CP(C)c1nnc2ncc(Cl)cc2c1C#Cc1ccnn[nH+]1: N; 211.3